**Bonds broken and formed (computed, gas phase, 298.15 K, bond dissociation enthalpies in kcal/mol, ±0.4 kcal/mol)**

C#CCC(C)=O ((2-oxopropyl)acetylene) + BrBr (bromine) -> CBr (bromomethane) + C#CCC(=O)Br: ΔH -7.2 kcal/mol
  broken: C-C in C#CCC(C)=O ((2-oxopropyl)acetylene) 85.8, Br-Br in BrBr (bromine) 46.0
  formed: C-Br in CBr (bromomethane) 70.2, C-Br in C#CCC(=O)Br 68.8

C#CCCl (chloromethylacetylene) + OO (hydrogen peroxide) -> O (water) + OC#CCCl: ΔH -57.3 kcal/mol
  broken: H-C in C#CCCl (chloromethylacetylene) 133.9, O-O in OO (hydrogen peroxide) 50.1
  formed: H-O in O (water) 118.6, C-O in OC#CCCl 122.7

C#CCO (hydroxymethylacetylene) + ClCl (chlorine) -> OCCl + C#CCl (chloroacetylene): ΔH -15.6 kcal/mol
  broken: C-C in C#CCO (hydroxymethylacetylene) 119.4, Cl-Cl in ClCl (chlorine) 57.8
  formed: C-Cl in OCCl 83.2, C-Cl in C#CCl (chloroacetylene) 109.6